## Computed reaction thermochemistry (isolated molecules, 298.15 K, machine-learned potential, ±3 kJ/mol)

reaction	reaction enthalpy (kJ/mol)	ΔG (kJ/mol)
N#CC=CCOO + ClCl -> N#CC=CC(Cl)OO + Cl	-126.6	-127.3
N#CC=CCOO + C -> C=CC#N + CCOO	18.5	5.9
CNc1cccc(NO)n1 + O[N+](=O)[O-] -> CNc1cc([N+](=O)[O-])cc(NO)n1 + O	-123.7	-118.7
CNc1cccc(NO)n1 + ClCl -> CNc1nc(NO)ccc1Cl + Cl	-124.7	-123.4